Calculated bond dissociation enthalpies (isolated molecules, 298.15 K, some bonds left out, from a machine-learned potential, ±2 kJ/mol):

**C=CC(=O)OCBr**

bond  radicals formed                        bond dissociation enthalpy (kJ/mol)
C-Br  [CH2]OC(=O)C=C + bromine atom ([Br])   281
C-O   C=CC([O])=O + [CH2]Br                  362
C-O   C=C[C]=O + [O]CBr                      400
C-H   C=CC(=O)O[CH]Br + hydrogen atom ([H])  413
C-C   vinyl radical ([CH]=C) + O=[C]OCBr     441
C-H   C=[C]C(=O)OCBr + hydrogen atom ([H])   469
C-H   [CH]=CC(=O)OCBr + hydrogen atom ([H])  469

**C=CC(=O)OCC**

bond  radicals formed                          bond dissociation enthalpy (kJ/mol)
C-C   [CH2]OC(=O)C=C + methyl radical ([CH3])  376
C-O   C=CC([O])=O + ethyl radical ([CH2]C)     377
C-H   C=CC(=O)O[CH]C + hydrogen atom ([H])     408
C-O   C=C[C]=O + CC[O]                         418
C-H   [CH2]COC(=O)C=C + hydrogen atom ([H])    431
C-C   vinyl radical ([CH]=C) + CCO[C]=O        437
C-H   C=[C]C(=O)OCC + hydrogen atom ([H])      469
C-H   [CH]=CC(=O)OCC + hydrogen atom ([H])     470

**C=CC(=O)OCC(=C)C**

bond  radicals formed                             bond dissociation enthalpy (kJ/mol)
C-O   C=CC([O])=O + [CH2]C(=C)C                   318
C-H   [CH2]C(=C)COC(=O)C=C + hydrogen atom ([H])  374
C-C   [CH2]OC(=O)C=C + C=[C]C                     407
C-O   C=C[C]=O + C=C(C)C[O]                       417
C-C   C=[C]COC(=O)C=C + methyl radical ([CH3])    424
C-C   vinyl radical ([CH]=C) + C=C(C)CO[C]=O      437
C-H   C=[C]C(=O)OCC(=C)C + hydrogen atom ([H])    469
C-H   [CH]=CC(=O)OCC(=C)C + hydrogen atom ([H])   470
C-H   [CH]=C(C)COC(=O)C=C + hydrogen atom ([H])   471

**C=CC(=O)OCC(=O)O**

bond  radicals formed                            bond dissociation enthalpy (kJ/mol)
C-O   C=CC([O])=O + [CH2]C(=O)O                  347
C-C   [CH2]OC(=O)C=C + O=[C]O                    373
C-H   C=CC(=O)O[CH]C(=O)O + hydrogen atom ([H])  387
C-O   C=C[C]=O + [O]CC(=O)O                      421
C-C   vinyl radical ([CH]=C) + O=[C]OCC(=O)O     445
C-O   C=CC(=O)OC[C]=O + hydroxyl radical ([OH])  457
O-H   C=CC(=O)OCC([O])=O + hydrogen atom ([H])   466
C-H   [CH]=CC(=O)OCC(=O)O + hydrogen atom ([H])  471
C-H   C=[C]C(=O)OCC(=O)O + hydrogen atom ([H])   471

**C=CC(=O)OCC(=O)OC**

bond  radicals formed                              bond dissociation enthalpy (kJ/mol)
C-O   C=CC([O])=O + [CH2]C(=O)OC                   347
C-O   C=CC(=O)OCC([O])=O + methyl radical ([CH3])  373
C-C   [CH2]OC(=O)C=C + CO[C]=O                     376
C-H   C=CC(=O)O[CH]C(=O)OC + hydrogen atom ([H])   386
C-H   [CH2]OC(=O)COC(=O)C=C + hydrogen atom ([H])  416
C-O   C=CC(=O)OC[C]=O + methoxy radical (C[O])     418
C-O   C=C[C]=O + COC(=O)C[O]                       422
C-C   vinyl radical ([CH]=C) + COC(=O)CO[C]=O      442
C-H   [CH]=CC(=O)OCC(=O)OC + hydrogen atom ([H])   468
C-H   C=[C]C(=O)OCC(=O)OC + hydrogen atom ([H])    469

**C=CC(=O)OCC(C)(C)C**

bond  radicals formed                                 bond dissociation enthalpy (kJ/mol)
C-C   [CH2]OC(=O)C=C + tert-butyl radical (C[C](C)C)  365
C-C   C=CC(=O)OC[C](C)C + methyl radical ([CH3])      369
C-O   C=CC([O])=O + [CH2]C(C)(C)C                     381
C-H   C=CC(=O)O[CH]C(C)(C)C + hydrogen atom ([H])     412
C-O   C=C[C]=O + CC(C)(C)C[O]                         415
C-H   [CH2]C(C)(C)COC(=O)C=C + hydrogen atom ([H])    429
C-C   vinyl radical ([CH]=C) + CC(C)(C)CO[C]=O        437
C-H   C=[C]C(=O)OCC(C)(C)C + hydrogen atom ([H])      469
C-H   [CH]=CC(=O)OCC(C)(C)C + hydrogen atom ([H])     469

**C=CC(=O)OCC(C)=O**

bond  radicals formed                             bond dissociation enthalpy (kJ/mol)
C-C   [CH2]OC(=O)C=C + acetyl radical (C[C]=O)    339
C-O   C=CC([O])=O + [CH2]C(C)=O                   344
C-C   C=CC(=O)OC[C]=O + methyl radical ([CH3])    357
C-H   C=CC(=O)O[CH]C(C)=O + hydrogen atom ([H])   378
C-H   [CH2]C(=O)COC(=O)C=C + hydrogen atom ([H])  405
C-O   C=C[C]=O + CC(=O)C[O]                       413
C-C   vinyl radical ([CH]=C) + CC(=O)CO[C]=O      444
C-H   C=[C]C(=O)OCC(C)=O + hydrogen atom ([H])    470
C-H   [CH]=CC(=O)OCC(C)=O + hydrogen atom ([H])   470

**C=CC(=O)OCC(F)F**

bond  radicals formed                           bond dissociation enthalpy (kJ/mol)
C-O   C=CC([O])=O + [CH2]C(F)F                  373
C-C   [CH2]OC(=O)C=C + F[CH]F                   387
C-H   C=CC(=O)O[CH]C(F)F + hydrogen atom ([H])  416
C-O   C=C[C]=O + [O]CC(F)F                      418
C-H   C=CC(=O)OC[C](F)F + hydrogen atom ([H])   428
C-C   vinyl radical ([CH]=C) + O=[C]OCC(F)F     446
C-H   [CH]=CC(=O)OCC(F)F + hydrogen atom ([H])  471
C-H   C=[C]C(=O)OCC(F)F + hydrogen atom ([H])   472
C-F   C=CC(=O)OC[CH]F + fluorine atom ([F])     500